# Reaction thermochemistry (computed, isolated molecules, 298.15 K, ±0.019 to 0.05 eV)

reaction,type,reaction enthalpy (eV),ΔG (eV)
Cc1ccc(C(Cc2ccc(N)cc2)N=O)cc1 + nitric acid (O[N+](=O)[O-]) -> Cc1ccc(C(Cc2ccc(N)cc2)N=O)c([N+](=O)[O-])c1 + water (O),nitration of the aromatic ring with nitric acid,-1.207,-1.115
Cc1ccc(C(Cc2ccc(N)cc2)N=O)cc1 + methane (C) -> CCc1ccc(N)cc1 + Cc1ccc(CN=O)cc1,exchange of groups with methane,0.295,0.144
Cc1ccc(C(Cc2ccc(N)cc2)N=O)cc1 + chlorine (ClCl) -> Cc1ccc(C(Cc2ccc(N)cc2)N=O)cc1Cl + hydrogen chloride (Cl),chlorination of the aromatic ring,-1.317,-1.257
Cc1ccc(C(Cc2ccc(N)cc2)N=O)cc1 + methane (C) -> Cc1ccc(C(C)N=O)cc1 + Cc1ccc(N)cc1,exchange of groups with methane,0.173,0.013
Cc1ccc(C(Cc2ccc(N)cc2)N=O)cc1 + chlorine (ClCl) -> Cc1ccc(C(N=O)C(Cl)c2ccc(N)cc2)cc1 + hydrogen chloride (Cl),chlorination of a saturated carbon,-1.255,-1.220
Cc1ccc(C(Cc2ccc(N)cc2)N=O)cc1 + chlorine (ClCl) -> Cc1ccc(C(Cc2ccc(N)cc2Cl)N=O)cc1 + hydrogen chloride (Cl),chlorination of the aromatic ring,-1.311,-1.271
Cc1ccc(C(Cc2ccc(N)cc2)N=O)cc1 + nitric acid (O[N+](=O)[O-]) -> Cc1ccc(C(Cc2ccc(N)cc2[N+](=O)[O-])N=O)cc1 + water (O),nitration of the aromatic ring with nitric acid,-1.244,-1.157
Cc1ccc(C(Cc2ccc(N)cc2)N=O)cc1 + chlorine (ClCl) -> Nc1ccc(CC(N=O)c2ccc(CCl)cc2)cc1 + hydrogen chloride (Cl),chlorination of a saturated carbon,-1.192,-1.137
COS(=O)(=O)c1cccc(C2CO2)c1 + chlorine (ClCl) -> COS(=O)(=O)c1cccc(C2OC2Cl)c1 + hydrogen chloride (Cl),chlorination of a saturated carbon,-1.268,-1.260
COS(=O)(=O)c1cccc(C2CO2)c1 + chlorine (ClCl) -> COS(=O)(=O)c1cccc(C2(Cl)CO2)c1 + hydrogen chloride (Cl),chlorination of a saturated carbon,-1.277,-1.233
COS(=O)(=O)c1cccc(C2CO2)c1 + nitric acid (O[N+](=O)[O-]) -> COS(=O)(=O)c1ccc([N+](=O)[O-])c(C2CO2)c1 + water (O),nitration of the aromatic ring with nitric acid,-1.071,-1.019
COS(=O)(=O)c1cccc(C2CO2)c1 + chlorine (ClCl) -> COS(=O)(=O)c1cccc(C2CO2)c1Cl + hydrogen chloride (Cl),chlorination of the aromatic ring,-1.037,-1.017
COS(=O)(=O)c1cccc(C2CO2)c1 + nitric acid (O[N+](=O)[O-]) -> COS(=O)(=O)c1cccc(C2CO2)c1[N+](=O)[O-] + water (O),nitration of the aromatic ring with nitric acid,-0.869,-0.806
COS(=O)(=O)c1cccc(C2CO2)c1 + chlorine (ClCl) -> COS(=O)(=O)c1cc(C2CO2)ccc1Cl + hydrogen chloride (Cl),chlorination of the aromatic ring,-1.090,-1.063
COS(=O)(=O)c1cccc(C2CO2)c1 + water (O) -> methanol (CO) + O=S(=O)(O)c1cccc(C2CO2)c1,hydrolysis of the sulfonate or sulfate,0.241,0.176
COS(=O)(=O)c1cccc(C2CO2)c1 + water (O) -> COS(=O)(=O)c1cccc(C(O)CO)c1,opening of the epoxide with water,-0.941,-0.472
O=c1ccoc(CF)c1 + nitric acid (O[N+](=O)[O-]) -> O=c1ccoc(CF)c1[N+](=O)[O-] + water (O),nitration of the aromatic ring with nitric acid,-0.803,-0.748
O=c1ccoc(CF)c1 + methane (C) -> fluoromethane (CF) + Cc1cc(=O)cco1,exchange of groups with methane,0.032,-0.020
O=c1ccoc(CF)c1 + nitric acid (O[N+](=O)[O-]) -> O=c1cc(CF)occ1[N+](=O)[O-] + water (O),nitration of the aromatic ring with nitric acid,-0.894,-0.842
O=c1ccoc(CF)c1 + chlorine (ClCl) -> O=c1ccoc(CF)c1Cl + hydrogen chloride (Cl),chlorination of the aromatic ring,-1.079,-1.059
O=c1ccoc(CF)c1 + chlorine (ClCl) -> O=c1ccoc(C(F)Cl)c1 + hydrogen chloride (Cl),chlorination of a saturated carbon,-1.214,-1.181
O=c1ccoc(CF)c1 + chlorine (ClCl) -> O=c1cc(CF)occ1Cl + hydrogen chloride (Cl),chlorination of the aromatic ring,-1.114,-1.093
O=[N+]([O-])CNCCl + chlorine (ClCl) -> O=[N+]([O-])C(Cl)NCCl + hydrogen chloride (Cl),chlorination of a saturated carbon,-1.081,-1.053
O=[N+]([O-])CNCCl + 3 hydrogen ([H][H]) -> NCNCCl + 2 water (O),reduction of the nitro group with hydrogen,-4.595,-4.448
O=[N+]([O-])CNCCl + water (O) -> O=[N+]([O-])CNCO + hydrogen chloride (Cl),exchange of chlorine for hydroxyl,0.075,0.113
O=[N+]([O-])CNCCl + chlorine (ClCl) -> O=[N+]([O-])CNC(Cl)Cl + hydrogen chloride (Cl),chlorination of a saturated carbon,-1.111,-1.078
CO[SiH2]CCl + chlorine (ClCl) -> ClCO[SiH2]CCl + hydrogen chloride (Cl),chlorination of a saturated carbon,-1.385,-1.354
CO[SiH2]CCl + water (O) -> CO[SiH2]CO + hydrogen chloride (Cl),exchange of chlorine for hydroxyl,0.403,0.416
CO[SiH2]CCl + chlorine (ClCl) -> CO[SiH2]C(Cl)Cl + hydrogen chloride (Cl),chlorination of a saturated carbon,-1.137,-1.110
CSCNS(=O)(=O)c1cccc(C(=O)O)c1 + nitric acid (O[N+](=O)[O-]) -> CSCNS(=O)(=O)c1cccc(C(=O)O)c1[N+](=O)[O-] + water (O),nitration of the aromatic ring with nitric acid,-0.829,-0.740
CSCNS(=O)(=O)c1cccc(C(=O)O)c1 + chlorine (ClCl) -> O=C(O)c1cccc(S(=O)(=O)NCSCCl)c1 + hydrogen chloride (Cl),chlorination of a saturated carbon,-1.183,-1.123
CSCNS(=O)(=O)c1cccc(C(=O)O)c1 + chlorine (ClCl) -> CSCNS(=O)(=O)c1cc(C(=O)O)ccc1Cl + hydrogen chloride (Cl),chlorination of the aromatic ring,-1.163,-1.111
CSCNS(=O)(=O)c1cccc(C(=O)O)c1 + methylamine (CN) -> CNC(=O)c1cccc(S(=O)(=O)NCSC)c1 + water (O),condensation of the acid with methylamine,-0.289,-0.259
CSCNS(=O)(=O)c1cccc(C(=O)O)c1 -> CSCNS(=O)(=O)c1ccccc1 + carbon dioxide (O=C=O),loss of carbon dioxide,-0.215,-0.694
CSCNS(=O)(=O)c1cccc(C(=O)O)c1 + methanol (CO) -> COC(=O)c1cccc(S(=O)(=O)NCSC)c1 + water (O),esterification with methanol,-0.231,-0.174
CSCNS(=O)(=O)c1cccc(C(=O)O)c1 + chlorine (ClCl) -> CSC(Cl)NS(=O)(=O)c1cccc(C(=O)O)c1 + hydrogen chloride (Cl),chlorination of a saturated carbon,-1.255,-1.213
CSCNS(=O)(=O)c1cccc(C(=O)O)c1 + methane (C) -> CSCNS(=O)(=O)c1cccc(C)c1 + formic acid (O=CO),exchange of groups with methane,0.373,0.246
Cc1cc(Cc2ccccc2)nc(S)n1 + chlorine (ClCl) -> Cc1cc(Cc2cccc(Cl)c2)nc(S)n1 + hydrogen chloride (Cl),chlorination of the aromatic ring,-1.283,-1.247
Cc1cc(Cc2ccccc2)nc(S)n1 + nitric acid (O[N+](=O)[O-]) -> Cc1cc(Cc2cccc([N+](=O)[O-])c2)nc(S)n1 + water (O),nitration of the aromatic ring with nitric acid,-1.338,-1.263
Cc1cc(Cc2ccccc2)nc(S)n1 + chlorine (ClCl) -> Cc1cc(C(Cl)c2ccccc2)nc(S)n1 + hydrogen chloride (Cl),chlorination of a saturated carbon,-1.179,-1.143
Cc1cc(Cc2ccccc2)nc(S)n1 + chlorine (ClCl) -> Sc1nc(CCl)cc(Cc2ccccc2)n1 + hydrogen chloride (Cl),chlorination of a saturated carbon,-1.120,-1.071
Cc1cc(Cc2ccccc2)nc(S)n1 + chlorine (ClCl) -> Cc1cc(Cc2ccccc2Cl)nc(S)n1 + hydrogen chloride (Cl),chlorination of the aromatic ring,-1.303,-1.264
Cc1cc(Cc2ccccc2)nc(S)n1 + nitric acid (O[N+](=O)[O-]) -> Cc1cc(Cc2ccc([N+](=O)[O-])cc2)nc(S)n1 + water (O),nitration of the aromatic ring with nitric acid,-1.332,-1.257
CSCOC(=O)C(N)C(C)C + chlorine (ClCl) -> CSCOC(=O)C(N)C(C)CCl + hydrogen chloride (Cl),chlorination of a saturated carbon,-1.294,-1.231
CSCOC(=O)C(N)C(C)C + hydrogen peroxide (OO) -> CC(C)C(N)C(=O)OCS(C)=O + water (O),oxidation of the sulfur atom with hydrogen peroxide,-2.150,-2.082
CSCOC(=O)C(N)C(C)C + methane (C) -> ethane (CC) + CCC(N)C(=O)OCSC,exchange of groups with methane,0.142,0.094
CSCOC(=O)C(N)C(C)C + water (O) -> CC(C)C(N)C(=O)O + CSCO,hydrolysis of the C(=O)-O bond,0.084,0.026
CSCOC(=O)C(N)C(C)C + chlorine (ClCl) -> CSCOC(=O)C(N)C(C)(C)Cl + hydrogen chloride (Cl),chlorination of a saturated carbon,-1.389,-1.328